Electron affinities of radicals (computed, gas phase, 298.15 K, ±0.03 eV):

| radical | anion | electron affinity (eV) |
| --- | --- | --- |
| COC(=O)c1cccc(S(=O)(=O)[N]CC(C)C)c1 | COC(=O)c1cccc(S(=O)(=O)[N-]CC(C)C)c1 | 3.285 |
| COC(=O)c1cccc(S(=O)(=O)[N]CC(N)=O)c1 | COC(=O)c1cccc(S(=O)(=O)[N-]CC(N)=O)c1 | 3.704 |
| COC(=O)c1cccc(S(=O)(=O)N[CH]C(N)=O)c1 | COC(=O)c1cccc(S(=O)(=O)N[CH-]C(N)=O)c1 | 2.132 |
| COC(=O)c1cccc(S(=O)(=O)NCC([NH])=O)c1 | COC(=O)c1cccc(S(=O)(=O)NCC([NH-])=O)c1 | 3.741 |
| COC(=O)c1cccc(S(=O)(=O)[N]CCl)c1 | COC(=O)c1cccc(S(=O)(=O)[N-]CCl)c1 | 3.948 |
| COC(=O)c1cccc(S(=O)(=O)[N]CF)c1 | COC(=O)c1cccc(S(=O)(=O)[N-]CF)c1 | 3.747 |
| COC(=O)c1cccc(S(=O)(=O)[N]CN(C)C)c1 | COC(=O)c1cccc(S(=O)(=O)[N-]CN(C)C)c1 | 3.453 |
| COC(=O)c1cccc(S(=O)(=O)[N]CO)c1 | COC(=O)c1cccc(S(=O)(=O)[N-]CO)c1 | 3.645 |
| COC[N]S(=O)(=O)c1cccc(C(=O)O)c1 | COC[N-]S(=O)(=O)c1cccc(C(=O)O)c1 | 3.584 |
| COCNS(=O)(=O)c1cccc(C([O])=O)c1 | COCNS(=O)(=O)c1cccc(C(=O)[O-])c1 | 4.064 |
| COC[N]S(=O)(=O)c1cccc(C(C)(C)C)c1 | COC[N-]S(=O)(=O)c1cccc(C(C)(C)C)c1 | 3.324 |